## Calculated vibrations of COC(=O)N1CC[C@@H](C)CCSC1, C9H17NO2S (gas phase, harmonic)

Frequencies (harmonic, cm-1): 42, 78, 90, 113, 132, 144, 168, 215, 252, 258, 284, 288, 330, 365, 384, 401, 423, 493, 504, 558, 652, 672, 724, 745, 785, 817, 824, 879, 903, 931, 976, 990, 993, 1041, 1065, 1103, 1115, 1157, 1182, 1190, 1199, 1219, 1228, 1248, 1260, 1279, 1306, 1312, 1340, 1343, 1363, 1393, 1405, 1413, 1419, 1442, 1465, 1467, 1485, 1495, 1500, 1504, 1506, 1508, 1513, 1514, 1768, 3007, 3025, 3029, 3042, 3048, 3054, 3066, 3067, 3077, 3082, 3100, 3104, 3109, 3134, 3147, 3149, 3176
Zero-point energy: 685 kJ/mol
Entropy at 298.15 K (vibrations below 60 cm^-1 counted as 60): 484.6 J/(mol K)
Rotational constants (GHz): 0.953, 0.563, 0.447